Conformers (computed, isolated molecules, atoms numbered as in the SMILES, hydrogens last, ±0.4 kJ/mol):

C[S@](=O)[C@@H](F)CCN:

| conformer | shape | relative energy (kJ/mol) |
| --- | --- | --- |
| 1 | C1-S2-C4-F5 45°; S2-C4-C6-C7 173°; C4-C6-C7-N8 -63°; C6-C7-N8-H17 168° | 0.0 |
| 2 | C1-S2-C4-F5 -77°; S2-C4-C6-C7 66°; C4-C6-C7-N8 -81°; C6-C7-N8-H17 80°; hydrogen bond N8-H···O3 2.00 Å | 0.6 |
| 3 | C1-S2-C4-F5 -63°; S2-C4-C6-C7 164°; C4-C6-C7-N8 -63°; C6-C7-N8-H17 -69° | 1.9 |
| 4 | C1-S2-C4-F5 -73°; S2-C4-C6-C7 57°; C4-C6-C7-N8 48°; C6-C7-N8-H17 155°; hydrogen bond N8-H···O3 2.23 Å | 3.3 |
| 5 | C1-S2-C4-F5 45°; S2-C4-C6-C7 -178°; C4-C6-C7-N8 -56°; C6-C7-N8-H17 85° | 3.8 |

18
C[S@](=O)[C@@H](F)CCN conformer 1, 0.0 kJ/mol
C 0.947 -1.765 -2.305
S 1.598 -1.026 -0.807
O 1.854 -2.127 0.150
C 0.049 -0.199 -0.311
F -1.031 -1.052 -0.446
C 0.164 0.235 1.128
C -1.030 1.072 1.559
N -1.077 2.311 0.783
H 0.594 -0.979 -2.970
H 0.143 -2.444 -2.036
H 1.771 -2.304 -2.764
H -0.097 0.645 -0.986
H 1.085 0.812 1.244
H 0.262 -0.659 1.745
H -1.946 0.516 1.362
H -0.975 1.235 2.639
H -1.958 2.785 0.920
H -0.354 2.947 1.094

18
C[S@](=O)[C@@H](F)CCN conformer 2, 0.6 kJ/mol
C -1.990 0.491 0.733
S -1.709 -0.748 -0.531
O -1.116 -1.944 0.127
C -0.343 0.095 -1.424
F -0.976 1.077 -2.172
C 0.797 0.731 -0.661
C 1.703 -0.221 0.114
N 1.123 -0.609 1.395
H -2.169 1.447 0.242
H -2.879 0.180 1.275
H -1.126 0.530 1.394
H 0.018 -0.678 -2.106
H 1.389 1.234 -1.429
H 0.416 1.501 0.010
H 2.630 0.314 0.316
H 1.961 -1.074 -0.526
H 0.429 -1.336 1.248
H 1.841 -0.990 1.995

18
C[S@](=O)[C@@H](F)CCN conformer 3, 1.9 kJ/mol
C 0.462 -2.346 1.383
S 1.412 -1.735 -0.012
O 2.475 -0.853 0.533
C 0.142 -0.594 -0.685
F -0.946 -1.368 -1.056
C -0.272 0.496 0.264
C -1.015 1.614 -0.458
N -0.134 2.245 -1.436
H -0.484 -2.746 1.023
H 0.313 -1.536 2.092
H 1.055 -3.134 1.838
H 0.590 -0.176 -1.586
H 0.634 0.887 0.735
H -0.905 0.077 1.046
H -1.413 2.307 0.290
H -1.867 1.193 -0.993
H 0.597 2.766 -0.969
H -0.645 2.902 -2.009

18
C[S@](=O)[C@@H](F)CCN conformer 4, 3.3 kJ/mol
C -0.948 0.561 2.068
S 0.427 -0.543 1.747
O 1.598 0.293 1.368
C -0.202 -1.283 0.190
F -1.232 -2.124 0.579
C -0.695 -0.358 -0.898
C 0.330 0.670 -1.372
N 1.619 0.036 -1.638
H -1.866 -0.025 2.084
H -0.981 1.335 1.306
H -0.771 1.004 3.044
H 0.632 -1.890 -0.161
H -1.608 0.137 -0.564
H -0.962 -1.009 -1.732
H -0.047 1.103 -2.298
H 0.409 1.478 -0.642
H 2.143 0.583 -2.305
H 2.155 0.032 -0.777

C[S@](=O)[C@H](F)CCO:

| conformer | shape | relative energy (kJ/mol) |
| --- | --- | --- |
| 1 | C1-S2-C4-F5 -58°; S2-C4-C6-C7 -69°; C4-C6-C7-O8 80°; C6-C7-O8-H17 -72°; hydrogen bond O8-H···O3 1.86 Å | 0.0 |
| 2 | C1-S2-C4-F5 179°; S2-C4-C6-C7 55°; C4-C6-C7-O8 -79°; C6-C7-O8-H17 79°; hydrogen bond O8-H···O3 1.81 Å | 2.8 |
| 3 | C1-S2-C4-F5 -119°; S2-C4-C6-C7 -89°; C4-C6-C7-O8 49°; C6-C7-O8-H17 42°; hydrogen bond O8-H···O3 1.88 Å | 3.6 |
| 4 | C1-S2-C4-F5 -65°; S2-C4-C6-C7 -177°; C4-C6-C7-O8 61°; C6-C7-O8-H17 -177° | 9.7 |
| 5 | C1-S2-C4-F5 -159°; S2-C4-C6-C7 -177°; C4-C6-C7-O8 63°; C6-C7-O8-H17 -175° | 12.4 |

17
C[S@](=O)[C@H](F)CCO conformer 1, 0.0 kJ/mol
C -0.235 2.558 0.830
S 0.757 1.195 0.233
O 0.694 1.272 -1.257
C -0.440 -0.119 0.679
F -0.659 -0.004 2.041
C 0.045 -1.515 0.367
C 0.148 -1.862 -1.118
O 1.312 -1.375 -1.738
H -1.185 2.553 0.299
H -0.375 2.460 1.904
H 0.320 3.463 0.600
H -1.365 0.128 0.151
H -0.683 -2.183 0.834
H 1.009 -1.685 0.847
H 0.188 -2.946 -1.203
H -0.754 -1.525 -1.641
H 1.222 -0.415 -1.825

17
C[S@](=O)[C@H](F)CCO conformer 2, 2.8 kJ/mol
C -0.226 -0.956 -1.897
S -1.220 -1.238 -0.428
O -2.148 -0.083 -0.300
C 0.152 -1.056 0.777
F -0.458 -1.235 2.003
C 0.978 0.213 0.807
C 0.215 1.523 0.974
O -0.378 1.966 -0.226
H 0.140 0.067 -1.888
H 0.589 -1.678 -1.929
H -0.889 -1.114 -2.744
H 0.783 -1.929 0.587
H 1.661 0.086 1.651
H 1.589 0.269 -0.094
H 0.927 2.290 1.273
H -0.525 1.425 1.772
H -1.192 1.449 -0.339

17
C[S@](=O)[C@H](F)CCO conformer 3, 3.6 kJ/mol
C 0.291 -0.778 2.174
S 1.022 0.589 1.272
O -0.010 1.666 1.213
C 1.071 -0.246 -0.391
F 2.410 -0.290 -0.731
C 0.287 0.531 -1.421
C -1.179 0.119 -1.455
O -1.767 0.079 -0.170
H 0.136 -0.430 3.192
H -0.653 -1.046 1.704
H 0.997 -1.608 2.166
H 0.722 -1.273 -0.284
H 0.745 0.327 -2.390
H 0.378 1.599 -1.223
H -1.725 0.795 -2.117
H -1.269 -0.888 -1.863
H -1.456 0.854 0.324

17
C[S@](=O)[C@H](F)CCO conformer 4, 9.7 kJ/mol
C -0.684 2.763 0.446
S -0.822 1.558 -0.874
O -2.219 1.061 -0.871
C 0.148 0.262 -0.023
F 1.440 0.743 0.114
C 0.140 -1.005 -0.835
C 0.881 -2.124 -0.135
O 0.210 -2.375 1.092
H -1.155 2.351 1.336
H 0.367 2.986 0.617
H -1.211 3.655 0.119
H -0.280 0.116 0.969
H 0.597 -0.811 -1.807
H -0.900 -1.292 -0.995
H 0.877 -3.012 -0.771
H 1.918 -1.831 0.043
H 0.694 -3.046 1.574

C[S@](=O)[C@@H](F)CCO:

| conformer | shape | relative energy (kJ/mol) |
| --- | --- | --- |
| 1 | C1-S2-C4-F5 -75°; S2-C4-C6-C7 63°; C4-C6-C7-O8 -77°; C6-C7-O8-H17 74°; hydrogen bond O8-H···O3 1.80 Å | 0.0 |
| 2 | C1-S2-C4-F5 54°; S2-C4-C6-C7 -63°; C4-C6-C7-O8 81°; C6-C7-O8-H17 -78°; hydrogen bond O8-H···O3 1.86 Å | 5.3 |
| 3 | C1-S2-C4-F5 45°; S2-C4-C6-C7 177°; C4-C6-C7-O8 -61°; C6-C7-O8-H17 176° | 11.6 |
| 4 | C1-S2-C4-F5 43°; S2-C4-C6-C7 62°; C4-C6-C7-O8 57°; C6-C7-O8-H17 -178° | 13.1 |
| 5 | C1-S2-C4-F5 -17°; S2-C4-C6-C7 -80°; C4-C6-C7-O8 57°; C6-C7-O8-H17 32°; hydrogen bond O8-H···O3 1.89 Å | 13.4 |

17
C[S@](=O)[C@@H](F)CCO conformer 1, 0.0 kJ/mol
C 1.473 1.488 0.261
S -0.181 1.530 0.946
O -0.212 0.590 2.106
C -1.060 0.680 -0.427
F -1.132 1.627 -1.434
C -0.494 -0.603 -0.988
C -0.427 -1.774 -0.012
O 0.643 -1.686 0.898
H 1.816 0.457 0.219
H 2.097 2.074 0.930
H 1.446 1.949 -0.726
H -2.063 0.530 -0.021
H -1.155 -0.869 -1.816
H 0.495 -0.423 -1.410
H -1.384 -1.879 0.511
H -0.270 -2.683 -0.589
H 0.408 -1.005 1.552

17
C[S@](=O)[C@@H](F)CCO conformer 2, 5.3 kJ/mol
C 0.521 0.515 -2.584
S 0.122 -0.629 -1.266
O -1.366 -0.650 -1.196
C 0.750 0.427 0.089
F 0.154 1.668 0.016
C 0.553 -0.159 1.470
C -0.893 -0.375 1.912
O -1.456 -1.562 1.404
H 0.185 0.043 -3.503
H -0.015 1.444 -2.412
H 1.597 0.672 -2.615
H 1.814 0.546 -0.134
H 1.038 0.536 2.160
H 1.087 -1.109 1.529
H -0.899 -0.470 2.996
H -1.496 0.498 1.652
H -1.697 -1.396 0.481

17
C[S@](=O)[C@@H](F)CCO conformer 3, 11.6 kJ/mol
C 0.659 -2.817 0.121
S -0.693 -1.763 -0.406
O -0.693 -1.754 -1.886
C 0.057 -0.197 0.158
F 1.386 -0.125 -0.216
C -0.701 0.952 -0.458
C -0.178 2.287 0.023
O -0.357 2.329 1.434
H 0.372 -3.834 -0.130
H 1.556 -2.525 -0.418
H 0.795 -2.717 1.197
H 0.008 -0.191 1.248
H -1.755 0.856 -0.190
H -0.621 0.876 -1.543
H -0.735 3.091 -0.463
H 0.878 2.389 -0.237
H 0.022 3.143 1.767

17
C[S@](=O)[C@@H](F)CCO conformer 4, 13.1 kJ/mol
C 1.517 0.300 2.264
S -0.017 -0.059 1.409
O -0.364 -1.473 1.688
C 0.688 0.008 -0.280
F 1.906 -0.640 -0.328
C -0.259 -0.665 -1.246
C -1.604 0.022 -1.324
O -1.375 1.379 -1.688
H 2.231 -0.489 2.049
H 1.277 0.327 3.324
H 1.890 1.270 1.938
H 0.845 1.062 -0.510
H 0.215 -0.660 -2.227
H -0.394 -1.698 -0.925
H -2.221 -0.483 -2.070
H -2.120 -0.038 -0.362
H -2.216 1.836 -1.711

C[S@](=O)[C@H](F)CCl:

| conformer | shape | relative energy (kJ/mol) |
| --- | --- | --- |
| 1 | C1-S2-C4-F5 -63°; S2-C4-C6-Cl7 -172° | 0.0 |
| 2 | C1-S2-C4-F5 -65°; S2-C4-C6-Cl7 63° | 1.3 |
| 3 | C1-S2-C4-F5 -159°; S2-C4-C6-Cl7 -92° | 6.1 |
| 4 | C1-S2-C4-F5 -156°; S2-C4-C6-Cl7 -172° | 7.2 |
| 5 | C1-S2-C4-F5 48°; S2-C4-C6-Cl7 -168° | 11.5 |

13
C[S@](=O)[C@H](F)CCl conformer 1, 0.0 kJ/mol
C -1.918 -0.633 0.621
S -0.787 0.752 0.511
O -1.198 1.574 -0.652
C 0.628 -0.241 -0.111
F 0.972 -1.152 0.859
C 1.767 0.694 -0.403
Cl 3.090 -0.165 -1.220
H -2.044 -1.059 -0.372
H -2.862 -0.235 0.983
H -1.521 -1.364 1.323
H 0.292 -0.770 -1.004
H 2.159 1.110 0.521
H 1.420 1.488 -1.057

13
C[S@](=O)[C@H](F)CCl conformer 2, 1.3 kJ/mol
C 1.546 0.201 -1.399
S -0.128 0.659 -0.944
O -0.067 2.006 -0.326
C -0.198 -0.459 0.507
F -0.115 -1.762 0.086
C -1.450 -0.213 1.304
Cl -2.913 -0.563 0.361
H 1.573 -0.862 -1.631
H 1.802 0.785 -2.279
H 2.211 0.450 -0.575
H 0.677 -0.220 1.117
H -1.460 -0.854 2.181
H -1.477 0.832 1.599

13
C[S@](=O)[C@H](F)CCl conformer 3, 6.1 kJ/mol
C 1.131 -1.008 -1.081
S 1.084 0.718 -0.584
O 1.805 0.820 0.705
C -0.715 0.798 -0.187
F -1.021 2.143 -0.248
C -1.021 0.322 1.215
Cl -1.407 -1.414 1.238
H 0.496 -1.151 -1.954
H 2.168 -1.207 -1.340
H 0.819 -1.642 -0.256
H -1.286 0.274 -0.953
H -0.164 0.489 1.864
H -1.890 0.858 1.581

13
C[S@](=O)[C@H](F)CCl conformer 4, 7.2 kJ/mol
C -1.113 -1.504 0.032
S 0.175 -0.885 1.126
O -0.473 0.053 2.069
C 1.015 0.127 -0.162
F 2.317 0.280 0.244
C 0.353 1.473 -0.273
Cl 1.004 2.369 -1.664
H -0.670 -2.160 -0.715
H -1.792 -2.068 0.665
H -1.647 -0.678 -0.434
H 1.010 -0.427 -1.101
H -0.719 1.371 -0.414
H 0.538 2.048 0.628

C[S@](=O)[C@@H](F)CCl:

| conformer | shape | relative energy (kJ/mol) |
| --- | --- | --- |
| 1 | C1-S2-C4-F5 45°; S2-C4-C6-Cl7 69° | 0.0 |
| 2 | C1-S2-C4-F5 43°; S2-C4-C6-Cl7 173° | 1.6 |
| 3 | C1-S2-C4-F5 -61°; S2-C4-C6-Cl7 164° | 2.2 |
| 4 | C1-S2-C4-F5 -56°; S2-C4-C6-Cl7 -81° | 8.6 |
| 5 | C1-S2-C4-F5 -175°; S2-C4-C6-Cl7 -48° | 11.0 |

13
C[S@](=O)[C@@H](F)CCl conformer 1, 0.0 kJ/mol
C -1.334 -1.121 1.165
S -0.795 -0.681 -0.489
O 0.097 -1.760 -0.967
C 0.303 0.690 0.051
F 1.066 0.308 1.132
C 1.253 1.031 -1.072
Cl 0.355 1.778 -2.409
H -2.020 -1.955 1.044
H -1.851 -0.274 1.613
H -0.470 -1.415 1.754
H -0.327 1.533 0.338
H 1.994 1.740 -0.719
H 1.728 0.125 -1.440

13
C[S@](=O)[C@@H](F)CCl conformer 2, 1.6 kJ/mol
C -0.049 1.591 1.389
S 0.590 -0.048 1.048
O 1.974 0.107 0.550
C -0.481 -0.360 -0.411
F -0.545 0.740 -1.228
C 0.115 -1.521 -1.159
Cl -0.963 -2.040 -2.472
H 0.478 1.944 2.271
H 0.157 2.230 0.535
H -1.118 1.529 1.588
H -1.483 -0.576 -0.034
H 0.257 -2.366 -0.490
H 1.069 -1.229 -1.587

13
C[S@](=O)[C@@H](F)CCl conformer 3, 2.2 kJ/mol
C 1.643 0.331 -0.661
S 0.191 -0.391 -1.432
O -0.613 0.717 -1.998
C -0.687 -0.873 0.115
F 0.105 -1.775 0.786
C -1.021 0.313 0.972
Cl -2.247 -0.118 2.186
H 2.324 0.577 -1.471
H 1.361 1.237 -0.130
H 2.099 -0.402 0.002
H -1.589 -1.381 -0.225
H -1.423 1.105 0.345
H -0.144 0.660 1.509

13
C[S@](=O)[C@@H](F)CCl conformer 4, 8.6 kJ/mol
C -0.239 -1.824 -0.014
S 0.887 -0.735 -0.886
O 2.080 -0.526 -0.029
C -0.036 0.855 -0.752
F -1.293 0.699 -1.273
C -0.039 1.480 0.622
Cl -1.244 0.783 1.725
H 0.111 -2.833 -0.215
H -0.199 -1.605 1.048
H -1.244 -1.687 -0.409
H 0.534 1.512 -1.413
H -0.268 2.538 0.539
H 0.949 1.344 1.057

C[S@](=O)[C@H](F)C[N+](=O)[O-]:

| conformer | shape | relative energy (kJ/mol) |
| --- | --- | --- |
| 1 | C1-S2-C4-F5 -67°; S2-C4-C6-N7 -171°; C4-C6-N7-O8 -146° | 0.0 |
| 2 | C1-S2-C4-F5 -153°; S2-C4-C6-N7 -166°; C4-C6-N7-O8 -134° | 5.9 |
| 3 | C1-S2-C4-F5 -70°; S2-C4-C6-N7 72°; C4-C6-N7-O8 -53° | 6.5 |
| 4 | C1-S2-C4-F5 -168°; S2-C4-C6-N7 -95°; C4-C6-N7-O8 -23° | 6.6 |
| 5 | C1-S2-C4-F5 -132°; S2-C4-C6-N7 -78°; C4-C6-N7-O8 -17° | 7.9 |

15
C[S@](=O)[C@H](F)C[N+](=O)[O-] conformer 1, 0.0 kJ/mol
C -2.509 0.406 0.175
S -1.250 -0.786 0.626
O -0.903 -0.564 2.049
C 0.095 0.056 -0.297
F -0.177 -0.029 -1.642
C 1.384 -0.641 0.024
N 2.558 0.116 -0.520
O 3.502 -0.550 -0.904
O 2.498 1.334 -0.512
H -2.604 0.428 -0.909
H -3.438 0.070 0.629
H -2.222 1.377 0.573
H 0.116 1.102 0.006
H 1.431 -1.636 -0.405
H 1.518 -0.683 1.104

15
C[S@](=O)[C@H](F)C[N+](=O)[O-] conformer 2, 5.9 kJ/mol
C -1.111 1.871 -0.456
S 0.644 1.557 -0.693
O 0.796 0.952 -2.035
C 0.721 0.185 0.526
F 2.008 0.128 1.006
C 0.392 -1.111 -0.162
N 0.123 -2.183 0.849
O 0.655 -3.263 0.671
O -0.640 -1.904 1.762
H -1.273 2.283 0.538
H -1.384 2.602 -1.212
H -1.684 0.958 -0.603
H 0.050 0.396 1.357
H -0.512 -1.027 -0.761
H 1.213 -1.443 -0.786

15
C[S@](=O)[C@H](F)C[N+](=O)[O-] conformer 3, 6.5 kJ/mol
C 0.681 1.767 -1.584
S -0.238 1.305 -0.112
O 0.533 1.794 1.057
C 0.265 -0.463 -0.198
F -0.341 -1.074 -1.268
C -0.022 -1.205 1.082
N -1.485 -1.440 1.268
O -2.212 -0.463 1.198
O -1.842 -2.584 1.489
H 0.304 1.196 -2.430
H 0.508 2.828 -1.742
H 1.740 1.579 -1.411
H 1.347 -0.453 -0.350
H 0.317 -0.604 1.924
H 0.447 -2.183 1.079

15
C[S@](=O)[C@H](F)C[N+](=O)[O-] conformer 4, 6.6 kJ/mol
C 1.279 -1.391 0.310
S -0.354 -1.718 -0.366
O -0.261 -1.505 -1.827
C -1.157 -0.217 0.325
F -2.507 -0.413 0.135
C -0.766 1.031 -0.431
N 0.377 1.763 0.202
O 0.598 1.585 1.392
O 0.998 2.515 -0.525
H 1.689 -0.487 -0.137
H 1.232 -1.309 1.394
H 1.891 -2.242 0.022
H -0.948 -0.148 1.391
H -1.599 1.729 -0.430
H -0.471 0.808 -1.455